Calculated bond dissociation enthalpy by substituent (gas phase, 298.15 K, ±3 kJ/mol):

| substituent | molecule | product | bond dissociation enthalpy (kJ/mol) |
| --- | --- | --- | --- |
| phenyl | O=C(Cc1ccccc1)c1cccc(F)c1 | O=C(Cc1ccccc1)c1cc[c]c(F)c1 + [H] | 483 |
| methylthio | CSCC(=O)c1cccc(F)c1 | CSCC(=O)c1cc[c]c(F)c1 + [H] | 483 |
| tert-butyl | CC(C)(C)CC(=O)c1cccc(F)c1 | CC(C)(C)CC(=O)c1cc[c]c(F)c1 + [H] | 483 |
| methyl | CCC(=O)c1cccc(F)c1 | CCC(=O)c1cc[c]c(F)c1 + [H] | 483 |
| aminomethyl | NCCC(=O)c1cccc(F)c1 | NCCC(=O)c1cc[c]c(F)c1 + [H] | 483 |

| substituent | molecule | product | bond dissociation enthalpy (kJ/mol) |
| --- | --- | --- | --- |
| H | COC(=O)c1cccc(Cc2ccccc2)c1 | COC(=O)c1[c]ccc(Cc2ccccc2)c1 + [H] | 477 |
| amino | NCOC(=O)c1cccc(Cc2ccccc2)c1 | NCOC(=O)c1[c]ccc(Cc2ccccc2)c1 + [H] | 477 |
| mercapto | O=C(OCS)c1cccc(Cc2ccccc2)c1 | O=C(OCS)c1[c]ccc(Cc2ccccc2)c1 + [H] | 477 |
| chloro | O=C(OCCl)c1cccc(Cc2ccccc2)c1 | O=C(OCCl)c1[c]ccc(Cc2ccccc2)c1 + [H] | 477 |
| bromo | O=C(OCBr)c1cccc(Cc2ccccc2)c1 | O=C(OCBr)c1[c]ccc(Cc2ccccc2)c1 + [H] | 477 |

| substituent | molecule | product | bond dissociation enthalpy (kJ/mol) |
| --- | --- | --- | --- |
| acetamido | CC(=O)NC(NC(=O)c1ccccc1)S(C)(=O)=O | CC(=O)NC(NC(=O)c1c[c]ccc1)S(C)(=O)=O + [H] | 472 |
| hydroxy | CS(=O)(=O)C(O)NC(=O)c1ccccc1 | CS(=O)(=O)C(O)NC(=O)c1c[c]ccc1 + [H] | 473 |
| mercapto | CS(=O)(=O)C(S)NC(=O)c1ccccc1 | CS(=O)(=O)C(S)NC(=O)c1c[c]ccc1 + [H] | 473 |
| methylthio | CSC(NC(=O)c1ccccc1)S(C)(=O)=O | CSC(NC(=O)c1c[c]ccc1)S(C)(=O)=O + [H] | 474 |
| fluoro | CS(=O)(=O)C(F)NC(=O)c1ccccc1 | CS(=O)(=O)C(F)NC(=O)c1c[c]ccc1 + [H] | 474 |